Geometry, calculated (isolated molecules, Å, at the energy minimum)

44
C14H24F2N2O2
H -5.3345 2.4542 -0.8954
H 2.7219 -2.6976 3.4880
H -0.1547 -0.4415 1.1789
H -1.7988 3.3970 -0.0208
C 3.9743 -1.4819 0.6416
H 3.8923 -0.7038 2.6608
H 0.2547 1.5591 -1.0797
H -0.5725 -0.0626 -2.3778
C 2.4454 -1.5535 0.4202
H -4.0203 1.2598 -2.6767
H 3.4172 -3.6765 2.1983
H 5.1226 -1.9549 2.4486
H 0.1209 1.9317 0.6211
C 3.0523 -2.6795 2.4519
H 2.1613 0.4335 1.1816
N 1.9241 -2.3372 1.5648
N -1.6727 1.2886 -0.2263
H 1.2355 -1.7958 2.0673
H -1.7692 2.4602 1.4783
H -4.0087 3.4138 1.0372
H 4.4696 -2.3080 0.1295
O 2.4233 -1.8409 -1.9674
H -4.0566 0.3586 -1.1635
H 2.2453 0.3037 -0.5733
C -1.6561 0.0333 -2.3511
C -2.1682 1.2528 -1.6019
C 1.8300 -0.1594 0.3234
C 0.3084 -0.1573 0.2309
O 1.5856 -3.4930 -0.7250
H -4.0469 1.6504 1.0658
C -4.2450 2.4839 -0.9062
H -3.9534 3.3970 -1.4335
C -3.6868 2.5166 0.5070
C -2.1716 2.4778 0.4656
C 2.1513 -2.2980 -0.8880
C 4.1241 -1.6405 2.1510
H 1.4336 -3.5517 0.2435
C -3.6934 1.2712 -1.6382
F -2.1629 -1.1108 -1.8263
C -0.2117 1.2249 -0.1421
H -0.0225 -0.8972 -0.4995
F -2.0850 0.1065 -3.6411
H -1.7851 2.1217 -2.1683
H 4.3827 -0.5548 0.2466

Structure: O=C(O)[C@]1(CCCN2CCCC[C@@H]2C(F)F)CCCN1

40
C14H18ClN3O3S
H 0.4866 -0.2709 -4.6603
N 3.1252 0.6144 2.2610
C -2.6804 0.9234 -1.1141
H 4.8612 1.5301 2.8345
H -2.6740 0.1511 -1.8841
C 2.7074 -0.6053 2.5923
H 2.5123 -0.1019 -2.7439
C 1.2107 0.6485 -0.5812
N 4.2988 0.7023 2.9141
C 1.4857 -1.1129 2.0733
C 0.8295 -0.3581 -3.6299
H -1.6441 0.0793 1.7465
H -1.1605 1.4063 0.3547
C -0.7758 -1.6547 0.7831
O 1.1432 1.5146 0.4282
C 4.5356 -0.4306 3.5947
C -3.5771 0.4603 0.0367
S -0.5429 -1.3972 -1.0117
C -0.0440 0.5676 -2.7816
O 2.1948 -0.0138 -3.6502
H -3.5765 1.2065 0.8355
C -0.1418 0.3746 -1.2468
H -2.1238 -1.4605 2.4046
H -4.6001 0.3999 -0.3352
C -1.2451 1.3112 -0.7229
H -0.9930 -2.7267 0.7874
H -3.2170 -1.6597 -0.1224
H 1.9937 1.4653 0.9120
H -1.0650 0.4916 -3.1610
H -3.1684 1.7918 -1.5576
N 3.5500 -1.2841 3.4198
H -1.0110 2.3027 -1.1172
C 0.4625 -1.4183 1.5117
H 0.2843 1.5957 -2.9555
Cl -4.6150 -1.3587 1.7209
H 0.6898 -1.4006 -3.3289
O 2.2479 0.1264 -0.9171
H 5.4180 -0.5875 4.1894
C -3.2362 -0.8928 0.6496
C -1.9455 -0.9290 1.4712

Structure: O=C(O)[C@]1(CCO)CCC[C@H](Cl)C[C@H](C#Cc2nc[nH]n2)S1

40
C14H18ClN3O3S
H 1.3931 0.3407 -3.2341
C 2.3091 -0.2119 -1.3879
N 1.2230 4.2657 3.2522
C 1.5595 -0.5734 -2.6621
C 2.4283 -1.3311 -0.3531
H 2.4215 -2.3096 -0.8338
H -3.2842 -0.5574 -0.3383
N 1.8555 3.1014 3.0036
H -1.3150 0.0772 1.8811
C -0.6909 -0.5532 -1.4303
O -2.1202 -3.7911 -0.7697
H 2.2015 -1.2156 -3.2674
H 1.6909 4.9873 3.7700
H -2.9374 -1.6496 1.0038
H -0.2623 -1.4683 -3.3394
O -1.9127 1.4434 0.4317
C -1.3604 -1.5026 -0.4413
H 1.8806 0.6699 -0.9188
Cl 3.9656 0.3245 -1.8652
C 1.1464 1.1199 1.8130
C -2.5122 -0.8674 0.3713
H -1.4829 2.1157 0.9791
C 1.3923 -1.3307 0.8014
H -0.6931 5.0889 2.7987
O -2.6499 -2.2500 -2.3015
C 0.2461 -1.2930 -2.3920
N -0.2303 3.1157 2.1181
H 1.8532 -1.9377 1.5868
H 0.4730 -2.2808 -1.9827
H 3.3948 -1.2159 0.1364
C -2.0420 -2.6599 -1.1679
C -2.1717 0.3167 1.2468
H -3.0286 0.5058 1.9019
S -0.1379 -2.3346 0.6643
C 0.9412 2.4335 2.3145
H -0.1747 0.2112 -0.8547
C -0.0089 4.2624 2.7239
H -1.4710 -0.0231 -1.9751
H -3.1112 -3.0249 -2.6470
C 1.2218 0.0018 1.3639

Structure: O=C(O)[C@]1(CCO)CCC[C@H](Cl)C[C@@H](C#Cc2nc[nH]n2)S1

35
C14H17NO3
C -0.1418 -0.0740 -0.9218
H 0.8166 1.9834 -0.9373
H -0.1473 -2.9100 -1.5099
H 0.7743 3.7783 3.2790
O 2.6255 -1.0169 0.3743
C -0.2497 1.0338 -2.7242
C -0.9773 0.9855 2.5172
O 2.0404 -2.4738 -1.1713
H 0.2608 -1.0500 -2.7762
H 2.2220 -0.3232 0.9574
H -0.8744 -3.1802 0.0775
C 0.0732 0.2638 1.9539
C -0.1292 -1.1196 1.3990
C -0.5352 -0.4372 -2.3473
C 0.7233 1.0626 -1.5088
C 1.5336 2.0072 2.3405
H 0.4247 -1.8378 2.0091
H -1.1174 1.6674 -2.5395
H 1.7120 0.7062 -1.7972
C 0.2385 -1.3048 -0.0921
H -1.0178 0.3875 -0.4553
C -0.7389 2.2625 3.0042
N 1.3060 0.7779 1.8721
O -1.9256 -1.9163 -1.0934
H -2.7040 -0.5186 -2.3363
C 0.5437 2.7884 2.9160
C 1.7087 -1.6652 -0.3388
H -1.9423 -1.8925 -3.1682
C -1.8472 -1.1922 -2.3339
H -1.5411 2.8396 3.4411
H 0.1545 1.2406 -3.7114
H -1.9636 0.5466 2.5641
H -1.1880 -1.3629 1.4944
C -0.6642 -2.4280 -0.6813
H 2.5472 2.3719 2.2443

Structure: O=C(O)[C@]1(Cc2ccccn2)COC[C@H]2CC[C@@H]21

35
C14H17NO3
C -0.1177 -0.6342 -0.2377
O 1.3155 -1.0301 -2.1104
H 0.4818 -2.5298 2.5071
C 1.1886 -0.8533 0.5670
C -1.1105 -1.5387 0.4767
C -2.5083 -2.0931 1.9563
O -0.8644 -1.4738 -2.3662
H -0.7278 1.1391 0.8000
H -3.2927 -1.8159 2.6557
H 1.0816 2.8619 -3.8644
C 2.1807 3.4525 -2.1136
H -3.1043 -2.3200 -0.2484
H 1.2906 -1.2858 -3.0416
C 0.0405 -1.0886 -1.6741
C -1.1969 -1.2764 1.9757
H 3.0285 3.8122 -0.1680
C 0.1425 -1.4936 2.6267
H -2.3219 -3.1654 2.0153
C 1.1886 2.7568 -2.7922
H -0.7406 -2.5651 0.3589
C 1.3758 2.4406 -0.1072
N 0.3180 1.9376 -2.1982
O 1.0454 -0.6029 1.9587
H -3.1215 -0.6644 0.4075
C 0.4121 1.7823 -0.8724
H 1.9776 -0.1894 0.2242
C -0.5693 0.8407 -0.2349
H -1.4780 -0.2334 2.1384
H 1.5211 -1.8864 0.4119
H 1.4123 2.2803 0.9619
H 0.1879 -1.2225 3.6794
C -2.6460 -1.6431 0.4663
C 2.2740 3.2886 -0.7380
H -1.5165 0.9087 -0.7697
H 2.8535 4.1046 -2.6507

Structure: O=C(O)[C@]1(Cc2ccccn2)COC[C@@H]2CC[C@H]21

36
C14H12Cl2F3NO2S2
H 2.7950 0.2891 -0.7467
C 2.6171 -1.6709 -1.5893
C -0.1777 -2.7829 -2.2519
H 0.4286 2.7847 0.3332
H 3.6808 -1.7450 -1.8106
C -1.2104 1.4072 0.2149
C 2.1115 -3.0790 -1.2924
H -2.4796 3.0981 3.4593
C -2.1290 2.6277 2.5525
S -3.3698 -0.3318 0.1228
C 0.9325 -0.5074 -0.0931
C 2.4000 -0.6843 -0.4499
Cl 0.0781 -4.7556 -0.5460
Cl 3.0571 -3.7904 0.0437
C -0.7578 0.8103 -1.0710
H -1.3219 1.0996 -1.9560
C 0.6111 -3.1033 -0.9729
H 2.2747 -3.7223 -2.1524
C -2.3932 0.9638 0.8209
C -0.1841 4.2079 2.5379
H 2.1138 -1.3173 -2.4880
C -0.9454 3.0522 1.9600
H -2.3483 -1.1285 -0.2305
F 1.1336 4.0813 2.3435
H 2.9383 -1.0063 0.4416
C -2.8424 1.5798 1.9893
S 0.1779 -2.0741 0.4532
O 0.3111 -2.7984 -3.3478
H -1.8835 -2.4247 -2.8857
O -1.4763 -2.5575 -2.0198
H 0.8308 0.1279 0.7910
F -0.3864 4.3324 3.8521
N 0.1954 -0.0158 -1.2464
C -0.4871 2.4443 0.7979
F -0.5491 5.3682 1.9740
H -3.7453 1.2210 2.4627

Structure: O=C(O)[C@]1(Cl)S[C@H](/N=C\c2cc(C(F)(F)F)ccc2S)CC[C@H]1Cl